Computed heats of reaction (gas phase, 298.15 K, machine-learned potential, ±4 kJ/mol)

reaction,reaction enthalpy (kJ/mol),Gibbs energy of reaction (kJ/mol),log10 K
CSc1cccc(Cc2ccc(N)cc2)c1 + O[N+](=O)[O-] ⇌ CSc1ccc([N+](=O)[O-])c(Cc2ccc(N)cc2)c1 + O,-121,-113,19.7
CSc1cccc(Cc2ccc(N)cc2)c1 + ClCl ⇌ CSc1cccc(C(Cl)c2ccc(N)cc2)c1 + Cl,-119,-117,20.4
CSc1cccc(Cc2ccc(N)cc2)c1 + C ⇌ CSc1cccc(C)c1 + Cc1ccc(N)cc1,18,-1,0.1
CSc1cccc(Cc2ccc(N)cc2)c1 + OO ⇌ CS(=O)c1cccc(Cc2ccc(N)cc2)c1 + O,-213,-206,36.2